**Conformers, computed (isolated molecules, atoms numbered as in the SMILES, hydrogens last, machine-learned potential, ±0.1 kcal/mol)**

**CN[C@H]1C[C@H]2CCN[C@H]([Si](C)(C)C)[C@@H]2CCN1**

conformer: shape | ΔE (kcal/mol)
1: C1-N2-C3-C4 67°; N8-C9-Si10-C11 28°; C4 on C5 equatorial; Si10 on C9 axial; C15 on C14 equatorial | 0.00
2: C1-N2-C3-C4 164°; N8-C9-Si10-C11 -80°; C4 on C5 equatorial; Si10 on C9 axial; C15 on C14 equatorial | 1.18
3: C1-N2-C3-C4 -53°; N8-C9-Si10-C11 30°; C4 on C5 equatorial; Si10 on C9 axial; C15 on C14 equatorial | 1.19
4: C1-N2-C3-C4 70°; N8-C9-Si10-C11 39°; C4 on C5 equatorial; Si10 on C9 axial; C15 on C14 equatorial | 1.51
5: C1-N2-C3-C4 173°; N8-C9-Si10-C11 146°; C4 on C5 equatorial; Si10 on C9 axial; C15 on C14 equatorial | 1.58

**CN[C@H]1C[C@H]2CCN[C@@H]([Si](C)(C)C)[C@H]2CCN1**

1: C1-N2-C3-C4 176°; N8-C9-Si10-C11 50°; C4 on C5 equatorial; Si10 on C9 equatorial; C15 on C14 axial | 0.00
2: C1-N2-C3-C4 -48°; N8-C9-Si10-C11 -74°; C4 on C5 equatorial; Si10 on C9 equatorial; C15 on C14 axial | 0.87
3: C1-N2-C3-C4 -65°; N8-C9-Si10-C11 170°; C4 on C5 equatorial; Si10 on C9 equatorial; C15 on C14 axial | 1.39
4: C1-N2-C3-C4 78°; N8-C9-Si10-C11 -75°; C4 on C5 equatorial; Si10 on C9 equatorial; C15 on C14 axial | 2.69
5: C1-N2-C3-C4 75°; N8-C9-Si10-C11 -80° | 4.06